Calculated reaction thermochemistry (gas phase, 298.15 K, ±0.6 kcal/mol)

reaction: type; heat of reaction (kcal/mol); Gibbs energy of reaction (kcal/mol)
- NC1CCCC(S)N1 + hydrogen bromide, Br ⇌ SC1CCCC(Br)N1 + ammonia, N: reverse of the exchange of bromine for amino; -6.7; -7.4
- SC1CCC(Cl)C(Br)N1 + hydrogen chloride, Cl ⇌ SC1CCCC(Br)N1 + chlorine, ClCl: reverse of the chlorination of a saturated carbon; 25.1; 24.3
- SC1NC(Br)CCC1Cl + hydrogen chloride, Cl ⇌ SC1CCCC(Br)N1 + chlorine, ClCl: reverse of the chlorination of a saturated carbon; 24.1; 23.6
- SC1CCCC(Cl)N1 + hydrogen bromide, Br ⇌ SC1CCCC(Br)N1 + hydrogen chloride, Cl: reverse of the exchange of bromine for chlorine; -2.5; -2.6
- SC1CCC=CN1 + hydrogen bromide, Br ⇌ SC1CCCC(Br)N1: reverse of the loss of hydrogen bromide; -17.9; -7.1
- SC1CC(Cl)CC(S)N1 + hydrogen chloride, Cl ⇌ SC1CCCC(S)N1 + chlorine, ClCl: reverse of the chlorination of a saturated carbon; 29.5; 29.1
- SC1CCC(Cl)C(S)N1 + hydrogen chloride, Cl ⇌ SC1CCCC(S)N1 + chlorine, ClCl: reverse of the chlorination of a saturated carbon; 29.6; 28.7
- BrC1CCNN1 ⇌ BrC1=NNCC1 + hydrogen, [H][H]: reverse of the hydrogenation of the C=N bond; 19.1; 10.3
- ClC1=NNCC1 + hydrogen bromide, Br ⇌ BrC1=NNCC1 + hydrogen chloride, Cl: reverse of the exchange of bromine for chlorine; -0.9; -0.9
- ClC1CNN=C1Br + hydrogen chloride, Cl ⇌ BrC1=NNCC1 + chlorine, ClCl: reverse of the chlorination of a saturated carbon; 27.5; 27.0
- ClC1CC(Br)=NN1 + hydrogen chloride, Cl ⇌ BrC1=NNCC1 + chlorine, ClCl: reverse of the chlorination of a saturated carbon; 33.2; 32.7
- C#CC(Cl)C1=NNCC1 + hydrogen chloride, Cl ⇌ C#CCC1=NNCC1 + chlorine, ClCl: reverse of the chlorination of a saturated carbon; 25.8; 25.3
- C#CCC1CCNN1 ⇌ C#CCC1=NNCC1 + hydrogen, [H][H]: reverse of the hydrogenation of the C=N bond; 12.7; 3.8
- C=CCC1=NNCC1 ⇌ C#CCC1=NNCC1 + hydrogen, [H][H]: reverse of the hydrogenation of the C#C bond to C=C; 40.9; 32.1
- C#CCC1=NNCC1Cl + hydrogen chloride, Cl ⇌ C#CCC1=NNCC1 + chlorine, ClCl: reverse of the chlorination of a saturated carbon; 29.4; 28.7
- acetylene, C#C + CCC1=NNCC1 ⇌ C#CCC1=NNCC1 + methane, C: reverse of the exchange of groups with methane; -6.0; -6.1
- propyne, C#CC + CC1=NNCC1 ⇌ C#CCC1=NNCC1 + methane, C: reverse of the exchange of groups with methane; -0.7; 0.4
- ethylene, C=C + CCC1=NNCC1 ⇌ C=CCC1=NNCC1 + methane, C: reverse of the exchange of groups with methane; -4.9; -4.2
- CC(Cl)CC1=NNCC1 ⇌ C=CCC1=NNCC1 + hydrogen chloride, Cl: reverse of the addition of hydrogen chloride to the C=C bond; 17.8; 6.6
- OCCCC1=NNCC1 ⇌ C=CCC1=NNCC1 + water, O: reverse of the addition of water to the C=C bond; 9.8; -2.1
- C=CC(Cl)C1=NNCC1 + hydrogen chloride, Cl ⇌ C=CCC1=NNCC1 + chlorine, ClCl: reverse of the chlorination of a saturated carbon; 28.8; 28.0
- C1=CCC(CC2=NNCC2)CC1 ⇌ C=CCC1=NNCC1 + 1,3-butadiene, C=CC=C: reverse of the Diels-Alder reaction with 1,3-butadiene; 40.3; 25.3
- BrCCCC1=NNCC1 ⇌ C=CCC1=NNCC1 + hydrogen bromide, Br: reverse of the addition of hydrogen bromide to the C=C bond; 17.2; 6.2
- CC(Br)CC1=NNCC1 ⇌ C=CCC1=NNCC1 + hydrogen bromide, Br: reverse of the addition of hydrogen bromide to the C=C bond; 19.7; 8.6
- BrCC(Br)CC1=NNCC1 ⇌ C=CCC1=NNCC1 + bromine, BrBr: reverse of the addition of bromine to the C=C bond; 29.6; 17.5
- CC#CC1=NNCC1Cl + hydrogen chloride, Cl ⇌ CC#CC1=NNCC1 + chlorine, ClCl: reverse of the chlorination of a saturated carbon; 28.5; 28.0
- CC#CC1CCNN1 ⇌ CC#CC1=NNCC1 + hydrogen, [H][H]: reverse of the hydrogenation of the C=N bond; 10.1; 1.4
- CC#CC1=NNC(Cl)C1 + hydrogen chloride, Cl ⇌ CC#CC1=NNCC1 + chlorine, ClCl: reverse of the chlorination of a saturated carbon; 34.0; 33.4
- propyne, C#CC + CC1=NNCC1 ⇌ CC#CC1=NNCC1 + methane, C: reverse of the exchange of groups with methane; -5.2; -4.9
- CC=CC1=NNCC1 ⇌ CC#CC1=NNCC1 + hydrogen, [H][H]: reverse of the hydrogenation of the C#C bond to C=C; 42.8; 32.8
- CC(CC1=NNCC1)=NO + water, O ⇌ CC(=O)CC1=NNCC1 + hydroxylamine, NO: reverse of the oxime formation; 11.4; 10.0
- CC(O)CC1=NNCC1 ⇌ CC(=O)CC1=NNCC1 + hydrogen, [H][H]: reverse of the hydrogenation of the C=O bond; 16.6; 6.9
- CC(=O)CC1CCNN1 ⇌ CC(=O)CC1=NNCC1 + hydrogen, [H][H]: reverse of the hydrogenation of the C=N bond; 11.5; 2.0
- COC(C)(O)CC1=NNCC1 ⇌ CC(=O)CC1=NNCC1 + methanol, CO: reverse of the addition of methanol to the carbonyl group; 11.6; -2.4
- O=C(CCl)CC1=NNCC1 + hydrogen chloride, Cl ⇌ CC(=O)CC1=NNCC1 + chlorine, ClCl: reverse of the chlorination of a saturated carbon; 25.2; 24.2
- CC(O)(O)CC1=NNCC1 ⇌ CC(=O)CC1=NNCC1 + water, O: reverse of the hydration of the carbonyl group; 8.2; -4.3
- ethane, CC + O=CCC1=NNCC1 ⇌ CC(=O)CC1=NNCC1 + methane, C: reverse of the exchange of groups with methane; -10.0; -9.6
- CC(O)(C#N)CC1=NNCC1 ⇌ CC(=O)CC1=NNCC1 + hydrogen cyanide, C#N: reverse of the addition of hydrogen cyanide to the carbonyl group; 14.1; 1.7
- CC(=O)NC1CCNN1 ⇌ CC(=O)NC1=NNCC1 + hydrogen, [H][H]: reverse of the hydrogenation of the C=N bond; 12.1; 3.4
- acetic acid, CC(=O)O + NC1=NNCC1 ⇌ CC(=O)NC1=NNCC1 + water, O: reverse of the hydrolysis of the C(=O)-N bond; -1.5; -0.5
- CC(=O)NC1=NNC(Cl)C1 + hydrogen chloride, Cl ⇌ CC(=O)NC1=NNCC1 + chlorine, ClCl: reverse of the chlorination of a saturated carbon; 34.4; 33.8
- ethane, CC + O=CNC1=NNCC1 ⇌ CC(=O)NC1=NNCC1 + methane, C: reverse of the exchange of groups with methane; -8.9; -8.7
- O=C(CCl)NC1=NNCC1 + hydrogen chloride, Cl ⇌ CC(=O)NC1=NNCC1 + chlorine, ClCl: reverse of the chlorination of a saturated carbon; 26.3; 25.2
- CC(=O)OC1=NNCC1Cl + hydrogen chloride, Cl ⇌ CC(=O)OC1=NNCC1 + chlorine, ClCl: reverse of the chlorination of a saturated carbon; 28.2; 27.5
- ethane, CC + O=COC1=NNCC1 ⇌ CC(=O)OC1=NNCC1 + methane, C: reverse of the exchange of groups with methane; -10.8; -10.3
- CC(=O)OC1CCNN1 ⇌ CC(=O)OC1=NNCC1 + hydrogen, [H][H]: reverse of the hydrogenation of the C=N bond; 18.0; 9.2
- acetic acid, CC(=O)O + OC1=NNCC1 ⇌ CC(=O)OC1=NNCC1 + water, O: reverse of the hydrolysis of the C(=O)-O bond; 5.0; 6.0
- CC(=O)OC1=NNC(Cl)C1 + hydrogen chloride, Cl ⇌ CC(=O)OC1=NNCC1 + chlorine, ClCl: reverse of the chlorination of a saturated carbon; 33.4; 32.7
- CC(C)(CCl)C1=NNCC1 + hydrogen chloride, Cl ⇌ CC(C)(C)C1=NNCC1 + chlorine, ClCl: reverse of the chlorination of a saturated carbon; 28.8; 28.2
- ethane, CC + CC(C)C1=NNCC1 ⇌ CC(C)(C)C1=NNCC1 + methane, C: reverse of the exchange of groups with methane; -4.9; -3.5
- CC(C)(C)C1=NNCC1Cl + hydrogen chloride, Cl ⇌ CC(C)(C)C1=NNCC1 + chlorine, ClCl: reverse of the chlorination of a saturated carbon; 28.5; 27.7
- isobutane, CC(C)C + CC1=NNCC1 ⇌ CC(C)(C)C1=NNCC1 + methane, C: reverse of the exchange of groups with methane; -4.1; -2.1
- CC(C)(C)C1CCNN1 ⇌ CC(C)(C)C1=NNCC1 + hydrogen, [H][H]: reverse of the hydrogenation of the C=N bond; 8.4; -0.5
- COC(=O)C1=NNC(Cl)C1 + hydrogen chloride, Cl ⇌ COC(=O)C1=NNCC1 + chlorine, ClCl: reverse of the chlorination of a saturated carbon; 33.3; 32.7
- CC1=NNCC1 + methyl formate, COC=O ⇌ COC(=O)C1=NNCC1 + methane, C: reverse of the exchange of groups with methane; -6.0; -4.0
- COC(=O)C1=NNCC1Cl + hydrogen chloride, Cl ⇌ COC(=O)C1=NNCC1 + chlorine, ClCl: reverse of the chlorination of a saturated carbon; 28.2; 27.5
- COC(=O)C1CCNN1 ⇌ COC(=O)C1=NNCC1 + hydrogen, [H][H]: reverse of the hydrogenation of the C=N bond; 13.5; 4.7
- methanol, CO + O=C(O)C1=NNCC1 ⇌ COC(=O)C1=NNCC1 + water, O: reverse of the hydrolysis of the C(=O)-O bond; -3.7; -2.8
- COCC1CCNN1 ⇌ COCC1=NNCC1 + hydrogen, [H][H]: reverse of the hydrogenation of the C=N bond; 12.8; 3.9
- COCC1=NNC(Cl)C1 + hydrogen chloride, Cl ⇌ COCC1=NNCC1 + chlorine, ClCl: reverse of the chlorination of a saturated carbon; 34.8; 34.1
- CC1=NNCC1 + dimethyl ether, COC ⇌ COCC1=NNCC1 + methane, C: reverse of the exchange of groups with methane; -4.0; -2.5
- COCC1=NNCC1Cl + hydrogen chloride, Cl ⇌ COCC1=NNCC1 + chlorine, ClCl: reverse of the chlorination of a saturated carbon; 29.4; 28.9